**Bonds broken and formed, computed (isolated molecules, 298.15 K, bond dissociation enthalpies in kcal/mol, ±0.6 kcal/mol)**

CC(N)(O)c1ccc(Cl)cc1 + C -> CC(C)(N)c1ccc(Cl)cc1 + O: ΔH -0.8 kcal/mol
  broken: C-O in CC(N)(O)c1ccc(Cl)cc1 83.6, C-H in C 104.7
  formed: C-C in CC(C)(N)c1ccc(Cl)cc1 70.5, O-H in O 118.6

CC(CCN(C)C)OS(C)(=O)=O + C -> CC(C)CCN(C)C + CS(=O)(=O)O: ΔH -0.2 kcal/mol
  broken: C-O in CC(CCN(C)C)OS(C)(=O)=O 91.4, C-H in C 104.7
  formed: C-C in CC(C)CCN(C)C 88.3, O-H in CS(=O)(=O)O 108.0